## Conformers, calculated (isolated molecules, atoms numbered as in the SMILES, hydrogens last, ±0.1 kcal/mol)

### C[C@H]1c2nsc(N)c2C[C@H]2CC[C@H]21

| conformer | shape | energy above the lowest (kcal/mol) |
| --- | --- | --- |
| 1 | S5-C6-N7-H18 164° | 0.00 |
| 2 | S5-C6-N7-H18 -24° | 0.02 |
| 3 | S5-C6-N7-H18 24° | 3.87 |

### C/C=C(/C#N)[C@]1(Cl)c2nsnc2[C@H]1C#CC(=O)OCC

| conformer | shape | energy above the lowest (kcal/mol) |
| --- | --- | --- |
| 1 | C2-C3-C6-Cl7 81°; C15-C16-O18-C19 -179°; C16-O18-C19-C20 83° | 0.00 |
| 2 | C2-C3-C6-Cl7 80°; C15-C16-O18-C19 -179°; C16-O18-C19-C20 81° | 0.01 |
| 3 | C2-C3-C6-Cl7 80°; C15-C16-O18-C19 -179°; C16-O18-C19-C20 82° | 0.05 |
| 4 | C2-C3-C6-Cl7 81°; C15-C16-O18-C19 -179°; C16-O18-C19-C20 82° | 0.11 |
| 5 | C2-C3-C6-Cl7 78°; C15-C16-O18-C19 -179°; C16-O18-C19-C20 82° | 0.32 |

### C/C=C(/C#N)[C@]1(Cl)c2nsnc2[C@@H]1C#CC(=O)OCC

| conformer | shape | energy above the lowest (kcal/mol) |
| --- | --- | --- |
| 1 | C2-C3-C6-Cl7 -65°; C15-C16-O18-C19 -179°; C16-O18-C19-C20 82° | 0.00 |
| 2 | C2-C3-C6-Cl7 -66°; C15-C16-O18-C19 180°; C16-O18-C19-C20 -82° | 0.05 |
| 3 | C2-C3-C6-Cl7 -65°; C15-C16-O18-C19 179°; C16-O18-C19-C20 -81° | 0.72 |
| 4 | C2-C3-C6-Cl7 -66°; C15-C16-O18-C19 178°; C16-O18-C19-C20 -81° | 0.73 |
| 5 | C2-C3-C6-Cl7 -66°; C15-C16-O18-C19 180°; C16-O18-C19-C20 82° | 0.79 |

### C/C=C(\C#N)[C@]1(Cl)c2nsnc2[C@H]1C#CC(=O)OCC

| conformer | shape | energy above the lowest (kcal/mol) |
| --- | --- | --- |
| 1 | C2-C3-C6-Cl7 112°; C15-C16-O18-C19 -180°; C16-O18-C19-C20 -179° | 0.00 |
| 2 | C2-C3-C6-Cl7 112°; C15-C16-O18-C19 -179°; C16-O18-C19-C20 82° | 0.21 |
| 3 | C2-C3-C6-Cl7 113°; C15-C16-O18-C19 -180°; C16-O18-C19-C20 81° | 0.24 |
| 4 | C2-C3-C6-Cl7 111°; C15-C16-O18-C19 180°; C16-O18-C19-C20 -83° | 0.24 |
| 5 | C2-C3-C6-Cl7 113°; C15-C16-O18-C19 179°; C16-O18-C19-C20 -83° | 0.33 |

### C/C=C(\C#N)[C@]1(Cl)c2nsnc2[C@@H]1C#CC(=O)OCC

| conformer | shape | energy above the lowest (kcal/mol) |
| --- | --- | --- |
| 1 | C2-C3-C6-Cl7 126°; C15-C16-O18-C19 180°; C16-O18-C19-C20 -180° | 0.00 |
| 2 | C2-C3-C6-Cl7 122°; C15-C16-O18-C19 178°; C16-O18-C19-C20 -82° | 0.03 |
| 3 | C2-C3-C6-Cl7 124°; C15-C16-O18-C19 -179°; C16-O18-C19-C20 82° | 0.16 |
| 4 | C2-C3-C6-Cl7 121°; C15-C16-O18-C19 -180°; C16-O18-C19-C20 -81° | 0.49 |

### C/C=C(/C#N)c1ccc(SC)c(C(C)C)c1F

| conformer | shape | energy above the lowest (kcal/mol) |
| --- | --- | --- |
| 1 | C2-C3-C6-C7 130°; C8-C9-S10-C11 0°; C9-C12-C13-C14 113° | 0.00 |
| 2 | C2-C3-C6-C7 -58°; C8-C9-S10-C11 -106°; C9-C12-C13-C14 115° | 2.00 |
| 3 | C2-C3-C6-C7 -58°; C8-C9-S10-C11 107°; C9-C12-C13-C14 119° | 2.20 |